**Computed effects of one substituent (gas phase, 298.15 K, ±2 kJ/mol)**

**Bond dissociation enthalpy**

{"substituent": "phenyl", "molecule": "Fc1cocc1-c1ccccc1", "product": "Fc1[c]occ1-c1ccccc1 + [H]", "bond_dissociation_enthalpy_kj_per_mol": 509}
{"substituent": "amino", "molecule": "Nc1cocc1F", "product": "Nc1co[c]c1F + [H]", "bond_dissociation_enthalpy_kj_per_mol": 508}
{"substituent": "cyclopropyl", "molecule": "Fc1cocc1C1CC1", "product": "Fc1[c]occ1C1CC1 + [H]", "bond_dissociation_enthalpy_kj_per_mol": 508}
{"substituent": "dimethylamino", "molecule": "CN(C)c1cocc1F", "product": "CN(C)c1co[c]c1F + [H]", "bond_dissociation_enthalpy_kj_per_mol": 507}
{"substituent": "methylthio", "molecule": "CSc1cocc1F", "product": "CSc1co[c]c1F + [H]", "bond_dissociation_enthalpy_kj_per_mol": 509}
{"substituent": "nitro", "molecule": "O=[N+]([O-])c1cocc1F", "product": "O=[N+]([O-])c1co[c]c1F + [H]", "bond_dissociation_enthalpy_kj_per_mol": 514}
{"substituent": "trifluoromethyl", "molecule": "Fc1cocc1C(F)(F)F", "product": "Fc1[c]occ1C(F)(F)F + [H]", "bond_dissociation_enthalpy_kj_per_mol": 513}
{"substituent": "formyl", "molecule": "O=Cc1cocc1F", "product": "O=Cc1co[c]c1F + [H]", "bond_dissociation_enthalpy_kj_per_mol": 512}
{"substituent": "methyl", "molecule": "Cc1cocc1F", "product": "Cc1co[c]c1F + [H]", "bond_dissociation_enthalpy_kj_per_mol": 508}
{"substituent": "H", "molecule": "Fc1ccoc1", "product": "Fc1[c]occ1 + [H]", "bond_dissociation_enthalpy_kj_per_mol": 510}
{"substituent": "fluoro", "molecule": "Fc1cocc1F", "product": "Fc1[c]occ1F + [H]", "bond_dissociation_enthalpy_kj_per_mol": 509}
{"substituent": "methylsulfonyl", "molecule": "CS(=O)(=O)c1cocc1F", "product": "CS(=O)(=O)c1co[c]c1F + [H]", "bond_dissociation_enthalpy_kj_per_mol": 513}

{"substituent": "cyano", "molecule": "N#CN1CCN(CO)CC1", "product": "N#CN1[CH]CN(CO)CC1 + [H]", "bond_dissociation_enthalpy_kj_per_mol": 401}
{"substituent": "acetyl", "molecule": "CC(=O)N1CCN(CO)CC1", "product": "CC(=O)N1[CH]CN(CO)CC1 + [H]", "bond_dissociation_enthalpy_kj_per_mol": 390}
{"substituent": "formyl", "molecule": "O=CN1CCN(CO)CC1", "product": "O=CN1[CH]CN(CO)CC1 + [H]", "bond_dissociation_enthalpy_kj_per_mol": 395}
{"substituent": "nitro", "molecule": "O=[N+]([O-])N1CCN(CO)CC1", "product": "O=[N+]([O-])N1[CH]CN(CO)CC1 + [H]", "bond_dissociation_enthalpy_kj_per_mol": 393}
{"substituent": "benzyl", "molecule": "OCN1CCN(Cc2ccccc2)CC1", "product": "OCN1C[CH]N(Cc2ccccc2)CC1 + [H]", "bond_dissociation_enthalpy_kj_per_mol": 398}
{"substituent": "hydroxy", "molecule": "OCN1CCN(O)CC1", "product": "OCN1C[CH]N(O)CC1 + [H]", "bond_dissociation_enthalpy_kj_per_mol": 404}
{"substituent": "acetoxy", "molecule": "CC(=O)ON1CCN(CO)CC1", "product": "CC(=O)ON1[CH]CN(CO)CC1 + [H]", "bond_dissociation_enthalpy_kj_per_mol": 403}
{"substituent": "methyl", "molecule": "CN1CCN(CO)CC1", "product": "CN1[CH]CN(CO)CC1 + [H]", "bond_dissociation_enthalpy_kj_per_mol": 389}
{"substituent": "acetamido", "molecule": "CC(=O)NN1CCN(CO)CC1", "product": "CC(=O)NN1[CH]CN(CO)CC1 + [H]", "bond_dissociation_enthalpy_kj_per_mol": 398}
{"substituent": "phenyl", "molecule": "OCN1CCN(c2ccccc2)CC1", "product": "OCN1C[CH]N(c2ccccc2)CC1 + [H]", "bond_dissociation_enthalpy_kj_per_mol": 383}
{"substituent": "trifluoromethyl", "molecule": "OCN1CCN(C(F)(F)F)CC1", "product": "OCN1C[CH]N(C(F)(F)F)CC1 + [H]", "bond_dissociation_enthalpy_kj_per_mol": 403}
{"substituent": "methylthio", "molecule": "CSN1CCN(CO)CC1", "product": "CSN1[CH]CN(CO)CC1 + [H]", "bond_dissociation_enthalpy_kj_per_mol": 393}

**Deprotonation enthalpy**

{"substituent": "methylthio", "molecule": "CSC(N)C(=O)NCC(N)=O", "product": "CSC(N)C(=O)N[CH-]C(N)=O", "deprotonation_enthalpy_kj_per_mol": 1512}
{"substituent": "methoxy", "molecule": "COC(N)C(=O)NCC(N)=O", "product": "COC(N)C(=O)N[CH-]C(N)=O", "deprotonation_enthalpy_kj_per_mol": 1511}
{"substituent": "fluoro", "molecule": "NC(=O)CNC(=O)C(N)F", "product": "NC(=O)[CH-]NC(=O)C(N)F", "deprotonation_enthalpy_kj_per_mol": 1510}
{"substituent": "ethyl", "molecule": "CCC(N)C(=O)NCC(N)=O", "product": "CCC(N)C(=O)N[CH-]C(N)=O", "deprotonation_enthalpy_kj_per_mol": 1519}
{"substituent": "hydroxymethyl", "molecule": "NC(=O)CNC(=O)C(N)CO", "product": "NC(=O)[CH-]NC(=O)C(N)CO", "deprotonation_enthalpy_kj_per_mol": 1507}
{"substituent": "formyl", "molecule": "NC(=O)CNC(=O)C(N)C=O", "product": "NC(=O)[CH-]NC(=O)C(N)C=O", "deprotonation_enthalpy_kj_per_mol": 1512}
{"substituent": "benzyl", "molecule": "NC(=O)CNC(=O)C(N)Cc1ccccc1", "product": "NC(=O)[CH-]NC(=O)C(N)Cc1ccccc1", "deprotonation_enthalpy_kj_per_mol": 1520}
{"substituent": "amino", "molecule": "NC(=O)CNC(=O)C(N)N", "product": "NC(=O)[CH-]NC(=O)C(N)N", "deprotonation_enthalpy_kj_per_mol": 1518}
{"substituent": "chloro", "molecule": "NC(=O)CNC(=O)C(N)Cl", "product": "NC(=O)[CH-]NC(=O)C(N)Cl", "deprotonation_enthalpy_kj_per_mol": 1491}
{"substituent": "2-oxopropyl", "molecule": "CC(=O)CC(N)C(=O)NCC(N)=O", "product": "CC(=O)CC(N)C(=O)N[CH-]C(N)=O", "deprotonation_enthalpy_kj_per_mol": 1524}
{"substituent": "H", "molecule": "NCC(=O)NCC(N)=O", "product": "NCC(=O)N[CH-]C(N)=O", "deprotonation_enthalpy_kj_per_mol": 1519}
{"substituent": "ethynyl", "molecule": "C#CC(N)C(=O)NCC(N)=O", "product": "C#CC(N)C(=O)N[CH-]C(N)=O", "deprotonation_enthalpy_kj_per_mol": 1504}